Bond dissociation enthalpies, calculated (gas phase, 298.15 K, ±1.9 kJ/mol):

**acetamide (CC(N)=O)**

bond: radicals formed; bond dissociation enthalpy (kJ/mol)
- N-H: CC([NH])=O + hydrogen atom ([H]); 466.9
- C-H: [CH2]C(N)=O + hydrogen atom ([H]); 412.2
- C-N: acetyl radical (C[C]=O) + amino radical ([NH2]); 410.2
- C-C: methyl radical ([CH3]) + N[C]=O; 366.9

**CCC(=O)CC(=O)O**

- O-H: CCC(=O)CC([O])=O + hydrogen atom ([H]); 462.8
- C-O: CCC(=O)C[C]=O + hydroxyl radical ([OH]); 456.8
- C-H: [CH2]CC(=O)CC(=O)O + hydrogen atom ([H]); 428.9
- C-H: CCC(=O)[CH]C(=O)O + hydrogen atom ([H]); 381.2
- C-H: C[CH]C(=O)CC(=O)O + hydrogen atom ([H]); 379.1
- C-C: [CH2]C(=O)CC + O=[C]O; 357.7
- C-C: ethyl radical ([CH2]C) + O=[C]CC(=O)O; 357.1
- C-C: methyl radical ([CH3]) + [CH2]C(=O)CC(=O)O; 355.0
- C-C: CC[C]=O + [CH2]C(=O)O; 327.7

**CCC(=O)CC(F)(F)F**

- C-F: CCC(=O)C[C](F)F + fluorine atom ([F]); 528.3
- C-H: [CH2]CC(=O)CC(F)(F)F + hydrogen atom ([H]); 426.6
- C-H: CCC(=O)[CH]C(F)(F)F + hydrogen atom ([H]); 412.6
- C-C: [CH2]C(=O)CC + F[C](F)F; 385.9
- C-H: C[CH]C(=O)CC(F)(F)F + hydrogen atom ([H]); 379.1
- C-C: ethyl radical ([CH2]C) + O=[C]CC(F)(F)F; 354.3
- C-C: methyl radical ([CH3]) + [CH2]C(=O)CC(F)(F)F; 352.5
- C-C: CC[C]=O + [CH2]C(F)(F)F; 349.2

**CCC(=O)CCC#N**

- C-C: [CH2]CC(=O)CC + [C]#N; 506.4
- C-H: [CH2]CC(=O)CCC#N + hydrogen atom ([H]); 426.2
- C-H: CCC(=O)[CH]CC#N + hydrogen atom ([H]); 393.7
- C-H: CCC(=O)C[CH]C#N + hydrogen atom ([H]); 390.8
- C-H: C[CH]C(=O)CCC#N + hydrogen atom ([H]); 381.5
- C-C: ethyl radical ([CH2]C) + N#CCC[C]=O; 357.0
- C-C: CC[C]=O + [CH2]CC#N; 356.1
- C-C: methyl radical ([CH3]) + [CH2]C(=O)CCC#N; 354.2
- C-C: [CH2]C(=O)CC + [CH2]C#N; 326.2